## Conformers (calculated, isolated molecules, atoms numbered as in the SMILES, hydrogens last, machine-learned potential, ±0.1 kcal/mol)

### O=C(/C=C\[C@H](O)OC(F)(F)F)c1ccco1

conformer: shape | relative energy (kcal/mol)
1: O1-C2-C3-C4 -17°; C3-C4-C5-O6 50°; C4-C5-O6-H20 -51°; C4-C5-O7-C8 -145°; C5-O7-C8-F9 -57°; hydrogen bond O6-H···O1 1.73 Å | 0.00
2: O1-C2-C3-C4 -10°; C3-C4-C5-O6 42°; C4-C5-O6-H20 -49°; C4-C5-O7-C8 -144°; C5-O7-C8-F9 65°; hydrogen bond O6-H···O1 1.70 Å | 0.04
3: O1-C2-C3-C4 -3°; C3-C4-C5-O6 36°; C4-C5-O6-H20 -48°; C4-C5-O7-C8 -142°; C5-O7-C8-F9 -176°; hydrogen bond O6-H···O1 1.70 Å | 0.05
4: O1-C2-C3-C4 -9°; C3-C4-C5-O6 42°; C4-C5-O6-H20 -50°; C4-C5-O7-C8 -158°; C5-O7-C8-F9 172°; hydrogen bond O6-H···O1 1.70 Å | 0.17
5: O1-C2-C3-C4 15°; C3-C4-C5-O6 -76°; C4-C5-O6-H20 77°; C4-C5-O7-C8 -149°; C5-O7-C8-F9 64°; hydrogen bond O6-H···O1 2.02 Å | 0.45

### CSC/C=C/c1cccc(OC(C)=O)c1

1: C1-S2-C3-C4 67°; S2-C3-C4-C5 -111°; C4-C5-C6-C7 165°; C9-C10-O11-C12 -122°; C10-O11-C12-C13 -178° | 0.00
2: C1-S2-C3-C4 67°; S2-C3-C4-C5 -111°; C4-C5-C6-C7 -13°; C9-C10-O11-C12 -125°; C10-O11-C12-C13 179° | 0.02
3: C1-S2-C3-C4 67°; S2-C3-C4-C5 -111°; C4-C5-C6-C7 -2°; C9-C10-O11-C12 -123°; C10-O11-C12-C13 -179° | 0.02
4: C1-S2-C3-C4 66°; S2-C3-C4-C5 -113°; C4-C5-C6-C7 -16°; C9-C10-O11-C12 118°; C10-O11-C12-C13 179° | 0.16
5: C1-S2-C3-C4 -66°; S2-C3-C4-C5 111°; C4-C5-C6-C7 -14°; C9-C10-O11-C12 64°; C10-O11-C12-C13 179° | 0.22

### CNC[C@H](C)N(C(=O)O)c1cccnc1C(=O)O

1: C1-N2-C3-C4 70°; N2-C3-C4-C5 -180°; C3-C4-N6-C7 -113°; C4-N6-C7-O8 6°; N6-C7-O9-H29 178°; hydrogen bond O18-H···N14 1.91 Å | 0.00
2: C1-N2-C3-C4 72°; N2-C3-C4-C5 -180°; C3-C4-N6-C7 -115°; C4-N6-C7-O8 -176°; N6-C7-O9-H29 -179°; hydrogen bond O18-H···N14 1.91 Å | 1.03
3: C1-N2-C3-C4 177°; N2-C3-C4-C5 -67°; C3-C4-N6-C7 -89°; C4-N6-C7-O8 -173°; N6-C7-O9-H29 -179°; hydrogen bond O18-H···N14 1.93 Å | 1.36
4: C1-N2-C3-C4 -87°; N2-C3-C4-C5 -72°; C3-C4-N6-C7 63°; C4-N6-C7-O8 -1°; N6-C7-O9-H29 177°; hydrogen bond O18-H···N14 1.91 Å | 1.57
5: C1-N2-C3-C4 -169°; N2-C3-C4-C5 -61°; C3-C4-N6-C7 -88°; C4-N6-C7-O8 8°; N6-C7-O9-H29 179°; hydrogen bond O18-H···N14 1.92 Å | 1.72

### C=C(C)CC=C=CC(C)=O

1: C1-C2-C4-C5 -114°; C2-C4-C5-C6 -120°; C6-C7-C8-C9 -2° | 0.00
2: C1-C2-C4-C5 9°; C2-C4-C5-C6 -113°; C6-C7-C8-C9 0° | 0.04
3: C1-C2-C4-C5 -111°; C2-C4-C5-C6 -115°; C6-C7-C8-C9 2° | 0.26
4: C1-C2-C4-C5 -10°; C2-C4-C5-C6 115°; C6-C7-C8-C9 0° | 0.50
5: C1-C2-C4-C5 116°; C2-C4-C5-C6 -107°; C6-C7-C8-C9 0° | 0.61